# Enthalpies of homolysis (computed, isolated molecules, 298.15 K, machine-learned potential, ±0.6 kcal/mol)

## COc1cccc(NC(=O)CC(C)(C)C)c1

{"bond": "C-H", "radicals_formed": "COc1[c]ccc(NC(=O)CC(C)(C)C)c1 + [H] (hydrogen atom)", "enthalpy_of_homolysis_kcal_per_mol": 114.2}
{"bond": "C-H", "radicals_formed": "COc1cc[c]c(NC(=O)CC(C)(C)C)c1 + [H] (hydrogen atom)", "enthalpy_of_homolysis_kcal_per_mol": 114.1}
{"bond": "C-H", "radicals_formed": "COc1c[c]cc(NC(=O)CC(C)(C)C)c1 + [H] (hydrogen atom)", "enthalpy_of_homolysis_kcal_per_mol": 112.8}
{"bond": "C-H", "radicals_formed": "COc1[c]c(NC(=O)CC(C)(C)C)ccc1 + [H] (hydrogen atom)", "enthalpy_of_homolysis_kcal_per_mol": 112.5}
{"bond": "C-N", "radicals_formed": "COc1c[c]ccc1 + CC(C)(C)CC([NH])=O", "enthalpy_of_homolysis_kcal_per_mol": 110.9}
{"bond": "C-O", "radicals_formed": "C[O] (methoxy radical) + CC(C)(C)CC(=O)Nc1c[c]ccc1", "enthalpy_of_homolysis_kcal_per_mol": 102.6}
{"bond": "C-H", "radicals_formed": "[CH2]C(C)(C)CC(=O)Nc1cccc(OC)c1 + [H] (hydrogen atom)", "enthalpy_of_homolysis_kcal_per_mol": 101.8}
{"bond": "N-H", "radicals_formed": "COc1cccc([N]C(=O)CC(C)(C)C)c1 + [H] (hydrogen atom)", "enthalpy_of_homolysis_kcal_per_mol": 99.0}
{"bond": "C-H", "radicals_formed": "[CH2]Oc1cccc(NC(=O)CC(C)(C)C)c1 + [H] (hydrogen atom)", "enthalpy_of_homolysis_kcal_per_mol": 98.0}
{"bond": "C-H", "radicals_formed": "COc1cccc(NC(=O)[CH]C(C)(C)C)c1 + [H] (hydrogen atom)", "enthalpy_of_homolysis_kcal_per_mol": 94.5}
{"bond": "C-C", "radicals_formed": "COc1cccc(N[C]=O)c1 + [CH2]C(C)(C)C", "enthalpy_of_homolysis_kcal_per_mol": 87.8}
{"bond": "C-C", "radicals_formed": "COc1cccc(NC(=O)C[C](C)C)c1 + [CH3] (methyl radical)", "enthalpy_of_homolysis_kcal_per_mol": 86.4}
{"bond": "C-N", "radicals_formed": "COc1cccc([NH])c1 + CC(C)(C)C[C]=O", "enthalpy_of_homolysis_kcal_per_mol": 83.0}
{"bond": "C-C", "radicals_formed": "[CH2]C(=O)Nc1cccc(OC)c1 + C[C](C)C (tert-butyl radical)", "enthalpy_of_homolysis_kcal_per_mol": 82.9}
{"bond": "C-O", "radicals_formed": "[CH3] (methyl radical) + CC(C)(C)CC(=O)Nc1cccc([O])c1", "enthalpy_of_homolysis_kcal_per_mol": 65.8}

## COc1cccc(NC(=O)CC(C)=O)c1

{"bond": "C-H", "radicals_formed": "COc1cc[c]c(NC(=O)CC(C)=O)c1 + [H] (hydrogen atom)", "enthalpy_of_homolysis_kcal_per_mol": 114.6}
{"bond": "C-H", "radicals_formed": "COc1[c]ccc(NC(=O)CC(C)=O)c1 + [H] (hydrogen atom)", "enthalpy_of_homolysis_kcal_per_mol": 114.0}
{"bond": "C-N", "radicals_formed": "COc1c[c]ccc1 + CC(=O)CC([NH])=O", "enthalpy_of_homolysis_kcal_per_mol": 113.2}
{"bond": "C-H", "radicals_formed": "COc1c[c]cc(NC(=O)CC(C)=O)c1 + [H] (hydrogen atom)", "enthalpy_of_homolysis_kcal_per_mol": 112.8}
{"bond": "C-H", "radicals_formed": "COc1[c]c(NC(=O)CC(C)=O)ccc1 + [H] (hydrogen atom)", "enthalpy_of_homolysis_kcal_per_mol": 112.6}
{"bond": "C-O", "radicals_formed": "C[O] (methoxy radical) + CC(=O)CC(=O)Nc1c[c]ccc1", "enthalpy_of_homolysis_kcal_per_mol": 102.4}
{"bond": "N-H", "radicals_formed": "COc1cccc([N]C(=O)CC(C)=O)c1 + [H] (hydrogen atom)", "enthalpy_of_homolysis_kcal_per_mol": 99.0}
{"bond": "C-H", "radicals_formed": "[CH2]Oc1cccc(NC(=O)CC(C)=O)c1 + [H] (hydrogen atom)", "enthalpy_of_homolysis_kcal_per_mol": 97.9}
{"bond": "C-H", "radicals_formed": "[CH2]C(=O)CC(=O)Nc1cccc(OC)c1 + [H] (hydrogen atom)", "enthalpy_of_homolysis_kcal_per_mol": 96.1}
{"bond": "C-H", "radicals_formed": "COc1cccc(NC(=O)[CH]C(C)=O)c1 + [H] (hydrogen atom)", "enthalpy_of_homolysis_kcal_per_mol": 90.3}
{"bond": "C-C", "radicals_formed": "COc1cccc(NC(=O)C[C]=O)c1 + [CH3] (methyl radical)", "enthalpy_of_homolysis_kcal_per_mol": 86.5}
{"bond": "C-N", "radicals_formed": "COc1cccc([NH])c1 + CC(=O)C[C]=O", "enthalpy_of_homolysis_kcal_per_mol": 86.4}
{"bond": "C-C", "radicals_formed": "COc1cccc(N[C]=O)c1 + [CH2]C(C)=O", "enthalpy_of_homolysis_kcal_per_mol": 83.1}
{"bond": "C-C", "radicals_formed": "[CH2]C(=O)Nc1cccc(OC)c1 + C[C]=O (acetyl radical)", "enthalpy_of_homolysis_kcal_per_mol": 80.8}
{"bond": "C-O", "radicals_formed": "[CH3] (methyl radical) + CC(=O)CC(=O)Nc1cccc([O])c1", "enthalpy_of_homolysis_kcal_per_mol": 65.7}

## COc1cccc(NC(=O)CC(C)C)c1

{"bond": "C-H", "radicals_formed": "COc1[c]ccc(NC(=O)CC(C)C)c1 + [H] (hydrogen atom)", "enthalpy_of_homolysis_kcal_per_mol": 114.2}
{"bond": "C-H", "radicals_formed": "COc1cc[c]c(NC(=O)CC(C)C)c1 + [H] (hydrogen atom)", "enthalpy_of_homolysis_kcal_per_mol": 114.1}
{"bond": "C-H", "radicals_formed": "COc1c[c]cc(NC(=O)CC(C)C)c1 + [H] (hydrogen atom)", "enthalpy_of_homolysis_kcal_per_mol": 112.8}
{"bond": "C-H", "radicals_formed": "COc1[c]c(NC(=O)CC(C)C)ccc1 + [H] (hydrogen atom)", "enthalpy_of_homolysis_kcal_per_mol": 112.6}
{"bond": "C-N", "radicals_formed": "COc1c[c]ccc1 + CC(C)CC([NH])=O", "enthalpy_of_homolysis_kcal_per_mol": 110.9}
{"bond": "C-O", "radicals_formed": "C[O] (methoxy radical) + CC(C)CC(=O)Nc1c[c]ccc1", "enthalpy_of_homolysis_kcal_per_mol": 102.6}
{"bond": "C-H", "radicals_formed": "[CH2]C(C)CC(=O)Nc1cccc(OC)c1 + [H] (hydrogen atom)", "enthalpy_of_homolysis_kcal_per_mol": 101.7}
{"bond": "C-H", "radicals_formed": "[CH2]Oc1cccc(NC(=O)CC(C)C)c1 + [H] (hydrogen atom)", "enthalpy_of_homolysis_kcal_per_mol": 98.0}
{"bond": "C-H", "radicals_formed": "COc1cccc(NC(=O)C[C](C)C)c1 + [H] (hydrogen atom)", "enthalpy_of_homolysis_kcal_per_mol": 96.6}
{"bond": "N-H", "radicals_formed": "COc1cccc([N]C(=O)CC(C)C)c1 + [H] (hydrogen atom)", "enthalpy_of_homolysis_kcal_per_mol": 96.1}
{"bond": "C-H", "radicals_formed": "COc1cccc(NC(=O)[CH]C(C)C)c1 + [H] (hydrogen atom)", "enthalpy_of_homolysis_kcal_per_mol": 95.0}
{"bond": "C-C", "radicals_formed": "C[CH]CC(=O)Nc1cccc(OC)c1 + [CH3] (methyl radical)", "enthalpy_of_homolysis_kcal_per_mol": 89.7}
{"bond": "C-C", "radicals_formed": "COc1cccc(N[C]=O)c1 + [CH2]C(C)C", "enthalpy_of_homolysis_kcal_per_mol": 88.2}
{"bond": "C-C", "radicals_formed": "[CH2]C(=O)Nc1cccc(OC)c1 + C[CH]C (isopropyl radical)", "enthalpy_of_homolysis_kcal_per_mol": 84.6}
{"bond": "C-N", "radicals_formed": "COc1cccc([NH])c1 + CC(C)C[C]=O", "enthalpy_of_homolysis_kcal_per_mol": 83.7}
{"bond": "C-O", "radicals_formed": "[CH3] (methyl radical) + CC(C)CC(=O)Nc1cccc([O])c1", "enthalpy_of_homolysis_kcal_per_mol": 65.8}